# Geometry and vibrations, calculated (gas phase, Å, at the energy minimum)

## O=C/N=C/C=C\C1CCC1, C8H11NO

Vibrational wavenumbers, cm⁻¹: 32, 56, 88, 133, 156, 196, 259, 288, 354, 414, 488, 587, 657, 742, 782, 793, 814, 913, 940, 952, 977, 996, 1021, 1039, 1046, 1060, 1100, 1115, 1204, 1208, 1241, 1255, 1259, 1273, 1282, 1284, 1339, 1384, 1407, 1456, 1483, 1493, 1517, 1643, 1681, 1746, 3029, 3058, 3061, 3073, 3081, 3099, 3122, 3125, 3135, 3141, 3191
Zero-point energy: 462 kJ/mol
Entropy at 298.15 K (vibrations below 60 cm^-1 counted as 60): 420.1 J/(mol K)
Rotational constants (GHz): 3.093, 0.521, 0.482

21
C8H11NO
O -1.25 1.54 3.96
C -0.45 0.67 4.23
N -0.22 -0.47 3.44
C -0.14 -0.27 2.18
C 0.03 -1.37 1.26
C 0.13 -1.24 -0.08
C 0.10 0.00 -0.88
C 1.23 0.22 -1.93
C 0.17 0.82 -2.88
C -0.91 0.07 -2.06
H 0.13 0.67 5.16
H -0.19 0.75 1.78
H 0.07 -2.35 1.71
H 0.25 -2.16 -0.66
H -0.00 0.89 -0.27
H 1.59 -0.74 -2.30
H 2.07 0.84 -1.63
H 0.08 1.90 -2.75
H 0.25 0.60 -3.94
H -1.09 -0.92 -2.47
H -1.86 0.56 -1.88

## O=C/N=C\C=C/C1CCC1, C8H11NO

Vibrational wavenumbers, cm⁻¹: 30, 49, 77, 104, 186, 189, 217, 315, 370, 448, 488, 616, 667, 712, 783, 792, 812, 914, 940, 950, 961, 979, 1013, 1032, 1039, 1061, 1077, 1104, 1195, 1207, 1241, 1255, 1259, 1274, 1284, 1291, 1346, 1395, 1414, 1463, 1483, 1493, 1517, 1663, 1696, 1749, 2989, 3058, 3061, 3072, 3089, 3122, 3125, 3133, 3139, 3147, 3188
Zero-point energy: 462 kJ/mol
Entropy at 298.15 K (vibrations below 60 cm^-1 counted as 60): 420.7 J/(mol K)
Rotational constants (GHz): 4.758, 0.478, 0.470

21
C8H11NO
O 1.53 2.66 3.64
C 2.24 1.78 3.22
N 1.82 0.48 2.92
C 1.11 0.21 1.90
C 0.69 1.16 0.88
C -0.00 0.82 -0.23
C -0.47 -0.53 -0.65
C -0.14 -0.99 -2.09
C -1.54 -1.64 -2.15
C -1.97 -0.70 -1.01
H 3.33 1.90 3.12
H 0.81 -0.83 1.79
H 0.94 2.20 1.04
H -0.26 1.62 -0.92
H -0.17 -1.30 0.06
H 0.74 -1.61 -2.24
H -0.08 -0.13 -2.76
H -2.09 -1.59 -3.09
H -1.50 -2.68 -1.81
H -2.37 0.24 -1.40
H -2.63 -1.08 -0.23